# Calculated geometry (gas phase, Å, at the energy minimum)

## C=Cc1nccc(N(C)C)n1, C8H11N3

22
C8H11N3
H 2.192 1.132 2.239
C 0.091 -0.533 0.316
N 0.925 -0.242 1.352
H 1.675 1.550 0.596
N -0.102 0.416 -0.604
H -0.771 3.110 -3.373
C -0.547 -1.787 0.195
C 1.356 1.130 1.543
C 0.978 -1.132 2.492
H -1.842 -2.915 -1.072
H 1.257 -2.139 2.184
C -0.579 2.385 -2.596
H 1.738 -0.771 3.177
C -1.330 -1.973 -0.919
H -0.441 -2.569 0.929
C -0.885 0.117 -1.646
H 0.024 -1.184 3.026
C -1.098 1.157 -2.665
H 0.041 2.675 -1.761
H 0.556 1.759 1.943
N -1.515 -1.040 -1.864
H -1.723 0.855 -3.493

Rotational constants (GHz): 1.859, 0.872, 0.598

## C=Cc1nccc(S(C)(=O)=O)n1, C7H8N2O2S

20
C7H8N2O2S
H 3.162 -1.508 -2.098
N -1.417 1.142 1.189
C -0.281 1.478 1.788
H -4.648 0.044 -0.753
H 1.877 1.194 1.912
C 2.272 -0.972 -1.775
O 3.481 -0.067 0.354
N -0.223 -0.399 -0.177
C -2.575 -0.168 -0.480
C 0.891 -0.038 0.448
C -1.345 0.218 0.219
S 2.383 -0.909 -0.020
H 2.271 0.041 -2.168
H -0.349 2.227 2.566
H -2.449 -0.926 -1.239
O 2.286 -2.241 0.493
H -3.879 1.118 0.553
H 1.370 -1.510 -2.048
C -3.770 0.362 -0.211
C 0.946 0.915 1.446

Rotational constants (GHz): 1.837, 0.521, 0.444

## C=Cc1nccc(SC)n1, C7H8N2S

18
C7H8N2S
C 2.305 1.751 0.051
H 2.695 0.774 -0.216
H -2.579 -0.945 2.503
C 0.127 0.552 1.191
N 0.073 0.040 -0.028
C -0.148 -1.131 -2.606
C -0.938 -0.812 -0.284
S 1.409 1.667 1.607
C -0.818 0.231 2.175
H -0.768 0.653 3.168
C -1.810 -0.647 1.802
H 0.672 -0.448 -2.441
H -0.249 -1.591 -3.577
N -1.888 -1.182 0.575
C -1.017 -1.399 -1.628
H -1.843 -2.079 -1.776
H 1.657 2.117 -0.739
H 3.121 2.449 0.221

Rotational constants (GHz): 1.732, 0.948, 0.615

## CC(=O)Nc1ccnc(Br)n1, C6H6BrN3O

17
C6H6BrN3O
H 3.076 -2.219 1.008
C 2.851 -1.191 0.744
C 1.463 -1.141 0.161
H -0.996 -1.339 -1.183
N -0.853 1.603 0.443
N 0.783 0.030 0.425
H -3.223 -0.340 -1.775
C -2.525 0.190 -1.141
H 2.967 -0.550 1.616
O 0.998 -2.041 -0.504
H 3.558 -0.871 -0.020
H 1.228 0.728 0.998
N -2.927 1.392 -0.706
C -1.303 -0.373 -0.825
Br -2.567 3.710 0.704
C -0.479 0.400 -0.006
C -2.051 2.012 0.062

Rotational constants (GHz): 2.133, 0.345, 0.298